Computed geometry and vibrations (gas phase, Å, at the energy minimum)

**C=CCNC(=O)CNC(C)=O, C7H12N2O2**

Harmonic vibrations (cm^-1): 21, 47, 53, 68, 108, 128, 149, 227, 269, 280, 317, 391, 447, 456, 558, 570, 602, 634, 641, 670, 803, 862, 921, 927, 945, 996, 1017, 1027, 1050, 1062, 1065, 1119, 1176, 1253, 1280, 1307, 1316, 1328, 1381, 1404, 1409, 1464, 1474, 1480, 1494, 1501, 1561, 1588, 1699, 1721, 1751, 3021, 3058, 3083, 3093, 3140, 3149, 3155, 3158, 3161, 3243, 3555, 3660
Zero-point energy: 505.4 kJ/mol
Entropy at 298.15 K (vibrations below 60 cm^-1 counted as 60): 465.7 J/(mol K)
Rotational constants (GHz): 1.340, 0.866, 0.594

23
C7H12N2O2
C 1.931 -0.311 -0.110
H 2.368 0.746 -1.892
H -1.014 3.260 -1.175
C 0.428 -1.923 0.950
C -2.387 0.585 0.607
O -1.852 -2.161 0.239
N -1.154 -0.099 0.913
H 3.770 0.390 -0.892
H 3.046 -0.893 -1.885
C -1.040 2.336 -0.617
C -2.199 1.843 -0.185
N 1.361 -1.538 -0.091
H -0.338 0.424 1.198
H 0.384 -3.006 1.002
C -0.984 -1.417 0.666
C 2.839 -0.017 -1.275
H -3.011 -0.120 0.059
H -2.924 0.824 1.530
H -0.095 1.847 -0.423
H -3.116 2.382 -0.393
H 0.796 -1.523 1.893
O 1.715 0.516 0.767
H 1.476 -2.142 -0.884

**CC(C)c1ccc2ccc(C(=O)O)nc2c1, C13H13NO2**

Harmonic vibrations (cm^-1): 36, 65, 94, 103, 122, 194, 204, 231, 253, 255, 262, 344, 359, 375, 428, 432, 492, 524, 571, 577, 602, 637, 682, 696, 745, 762, 767, 793, 807, 838, 880, 898, 910, 934, 971, 974, 976, 986, 1005, 1062, 1122, 1138, 1151, 1164, 1178, 1218, 1232, 1267, 1299, 1325, 1351, 1351, 1376, 1404, 1416, 1424, 1429, 1472, 1488, 1493, 1498, 1510, 1517, 1550, 1613, 1639, 1673, 1833, 3034, 3036, 3043, 3107, 3113, 3119, 3121, 3176, 3185, 3186, 3193, 3229, 3606
Zero-point energy: 616.8 kJ/mol
Entropy at 298.15 K (vibrations below 60 cm^-1 counted as 60): 487.9 J/(mol K)
Rotational constants (GHz): 1.324, 0.262, 0.230

29
C13H13NO2
H 0.523 3.887 0.505
O 1.310 -4.765 0.732
C 0.420 1.212 -0.298
C -1.886 0.586 0.162
C -0.124 -1.094 0.230
H 2.241 4.105 0.182
H 0.150 3.408 -2.010
H 1.710 2.938 1.400
C 1.478 3.366 0.425
H -2.584 -3.892 1.138
C -0.009 -4.681 0.911
C -1.493 -0.759 0.366
C -0.957 1.538 -0.160
C -1.942 -3.063 0.882
N 0.320 -2.367 0.412
C 0.814 -0.088 -0.104
C 1.114 2.898 -2.019
H 1.605 -3.863 0.512
C 1.420 2.286 -0.653
H -3.453 -1.552 0.808
H 1.875 3.631 -2.286
H -1.276 2.560 -0.313
C -2.403 -1.787 0.700
H 1.852 -0.377 -0.200
H 1.083 2.134 -2.795
H 2.400 1.806 -0.707
H -2.931 0.848 0.263
O -0.696 -5.624 1.196
C -0.561 -3.293 0.722

**C=C[C@H](S)O/C=C/C(F)F, C6H8F2OS**

Harmonic vibrations (cm^-1): 47, 51, 78, 98, 130, 226, 234, 252, 270, 327, 374, 460, 474, 494, 598, 636, 672, 782, 827, 893, 943, 959, 979, 1010, 1025, 1076, 1086, 1180, 1194, 1230, 1256, 1294, 1314, 1352, 1368, 1371, 1445, 1468, 1698, 1710, 2703, 3082, 3098, 3152, 3183, 3195, 3209, 3248
Zero-point energy: 345.4 kJ/mol
Entropy at 298.15 K (vibrations below 60 cm^-1 counted as 60): 442.5 J/(mol K)
Rotational constants (GHz): 2.076, 0.489, 0.441

18
C6H8F2OS
F 1.645 -3.523 0.504
H 0.269 3.421 0.399
H -1.122 4.305 -0.438
C -0.585 3.384 -0.264
S 0.597 0.557 -2.226
H 1.388 -0.845 0.422
C 0.792 -2.772 1.260
F 1.416 -2.595 2.459
H 0.521 1.066 0.139
H -1.810 2.204 -1.511
H -1.550 -1.813 0.515
O -1.184 -0.014 -0.275
C 0.529 -1.471 0.610
C -0.224 0.965 -0.649
C -0.957 2.248 -0.847
C -0.729 -1.141 0.302
H -0.108 -3.360 1.433
H 1.111 -0.615 -1.833

**O=P(O)(O)O[P@](=O)(O)OCOC(F)(F)F, C2H5F3O8P2**

Harmonic vibrations (cm^-1): 26, 31, 38, 72, 91, 115, 151, 203, 255, 257, 272, 283, 302, 333, 390, 416, 429, 445, 457, 497, 506, 538, 560, 587, 609, 610, 652, 678, 785, 863, 871, 930, 952, 986, 1003, 1069, 1077, 1135, 1158, 1164, 1167, 1219, 1275, 1309, 1318, 1326, 1360, 1471, 1538, 3107, 3197, 3586, 3623, 3852
Zero-point energy: 305.9 kJ/mol
Entropy at 298.15 K (vibrations below 60 cm^-1 counted as 60): 518.6 J/(mol K)
Rotational constants (GHz): 0.882, 0.322, 0.273

20
C2H5F3O8P2
H -1.408 -2.179 -1.619
P -0.290 -1.096 -0.213
H 1.282 0.168 -2.097
F 0.830 2.520 3.027
F 2.356 1.141 2.387
P -0.782 0.362 -2.445
O 0.306 0.435 2.887
O -1.284 -0.844 -3.102
O -0.616 -0.995 1.313
C 0.408 -0.829 2.282
O -0.958 0.212 -0.852
H 1.384 -0.977 1.824
H 0.209 -1.547 3.066
O 1.129 -1.162 -0.559
O 0.712 0.751 -2.632
O -1.216 -2.263 -0.665
C 1.053 1.420 2.341
H -2.355 1.547 -3.217
O -1.506 1.698 -2.791
F 0.746 1.639 1.063

**C=CO[C@H](/C=C\[SiH3])c1ccc(N)cc1, C11H15NOSi**

Harmonic vibrations (cm^-1): 22, 32, 56, 96, 105, 142, 168, 199, 226, 256, 281, 300, 329, 368, 401, 413, 422, 532, 549, 598, 616, 640, 651, 653, 658, 706, 728, 744, 798, 820, 830, 839, 846, 871, 945, 949, 972, 975, 981, 986, 996, 1000, 1013, 1033, 1067, 1093, 1143, 1195, 1206, 1225, 1246, 1290, 1308, 1344, 1354, 1360, 1376, 1390, 1446, 1473, 1558, 1636, 1653, 1657, 1675, 1685, 2221, 2251, 2256, 3001, 3124, 3149, 3160, 3171, 3180, 3181, 3190, 3204, 3276, 3570, 3673
Zero-point energy: 608.5 kJ/mol
Entropy at 298.15 K (vibrations below 60 cm^-1 counted as 60): 504.0 J/(mol K)
Rotational constants (GHz): 1.101, 0.345, 0.312

29
C11H15NOSi
H 0.095 -1.262 -1.731
H 2.758 1.030 4.076
H 3.845 -0.093 3.510
Si -3.737 0.146 -1.070
H 2.037 -1.763 -0.451
H -0.995 1.985 -2.716
N 3.187 0.625 3.260
H 1.333 1.815 -3.335
C 0.185 0.593 1.110
C 1.055 0.912 2.140
C -2.844 -1.357 -0.413
C 0.924 1.096 -2.643
C 2.626 -0.709 1.315
C -1.533 -1.626 -0.409
C 1.752 -1.014 0.279
H 0.784 1.673 2.860
C 0.526 -0.370 0.162
C 2.287 0.262 2.258
H 3.581 -1.213 1.385
H -3.606 0.322 -2.528
H 1.582 0.347 -2.235
C -0.446 -0.735 -0.936
H -5.172 -0.096 -0.792
H -3.372 1.394 -0.375
H -0.767 1.101 1.032
H -1.163 -2.550 0.023
O -1.084 0.406 -1.489
H -3.476 -2.121 0.032
C -0.363 1.203 -2.318

**C=C[C@H]1S[C@H]([N+](=O)[O-])[C@@](Br)(S(C)(=O)=O)S1, C6H8BrNO4S3**

Harmonic vibrations (cm^-1): 37, 48, 66, 73, 88, 117, 147, 170, 179, 192, 222, 237, 254, 260, 281, 298, 320, 338, 364, 407, 438, 480, 518, 607, 626, 691, 725, 735, 773, 787, 832, 854, 871, 918, 953, 963, 973, 981, 1024, 1060, 1149, 1182, 1196, 1236, 1263, 1285, 1314, 1348, 1373, 1383, 1456, 1457, 1462, 1624, 1682, 3066, 3098, 3125, 3149, 3164, 3185, 3203, 3246
Zero-point energy: 392.1 kJ/mol
Entropy at 298.15 K (vibrations below 60 cm^-1 counted as 60): 547.6 J/(mol K)
Rotational constants (GHz): 0.482, 0.352, 0.276

23
C6H8BrNO4S3
C 2.086 -2.350 -0.738
H -2.264 0.876 1.063
O 2.588 0.002 -1.789
H 0.666 1.548 -1.939
C -0.157 1.132 -1.361
C 0.053 -0.368 -1.117
S -1.006 -0.944 0.206
S 1.856 -0.600 -0.716
H 2.053 -2.723 -1.754
S -0.287 1.949 0.211
O 2.057 -0.162 0.631
O -2.477 1.127 -1.704
N -1.396 1.360 -2.214
H -1.105 0.737 4.551
Br -0.309 -1.405 -2.723
C -1.485 0.793 3.542
C -0.696 0.560 2.494
H 3.073 -2.483 -0.299
C -1.201 0.643 1.092
H 0.351 0.307 2.603
H -2.528 1.048 3.412
H 1.331 -2.810 -0.105
O -1.203 1.764 -3.347